Conformers (calculated, isolated molecules, atoms numbered as in the SMILES, hydrogens last, machine-learned potential, ±0.4 kJ/mol):

O=C(O)CC(=O)/C=C\CO

{"conformer": "1", "shape": "O1-C2-O3-H11 0°; O1-C2-C4-C5 -12°; C2-C4-C5-O6 -112°; C4-C5-C7-C8 160°; C7-C8-C9-O10 71°; hydrogen bond O10-H···O6 1.99 Å", "energy_above_the_lowest_kj_per_mol": 0.0}
{"conformer": "2", "shape": "O1-C2-O3-H11 1°; O1-C2-C4-C5 2°; C2-C4-C5-O6 -117°; C4-C5-C7-C8 -167°; C7-C8-C9-O10 -69°; hydrogen bond O10-H···O6 1.98 Å", "energy_above_the_lowest_kj_per_mol": 0.1}
{"conformer": "3", "shape": "O1-C2-O3-H11 2°; O1-C2-C4-C5 -90°; C2-C4-C5-O6 114°; C4-C5-C7-C8 158°; C7-C8-C9-O10 73°; hydrogen bond O10-H···O6 2.00 Å", "energy_above_the_lowest_kj_per_mol": 2.5}
{"conformer": "4", "shape": "O1-C2-O3-H11 1°; O1-C2-C4-C5 -132°; C2-C4-C5-O6 95°; C4-C5-C7-C8 -160°; C7-C8-C9-O10 -71°; hydrogen bond O10-H···O6 2.00 Å", "energy_above_the_lowest_kj_per_mol": 2.8}
{"conformer": "5", "shape": "O1-C2-O3-H11 0°; O1-C2-C4-C5 -6°; C2-C4-C5-O6 -113°; C4-C5-C7-C8 178°; C7-C8-C9-O10 -179°", "energy_above_the_lowest_kj_per_mol": 3.1}

O=C(O)CC(=O)/C=C/F

{"conformer": "1", "shape": "O1-C2-O3-H10 -180°; O1-C2-C4-C5 -180°; C2-C4-C5-O6 -1°; C4-C5-C7-C8 179°; hydrogen bond O3-H···O6 1.73 Å", "energy_above_the_lowest_kj_per_mol": 0.0}
{"conformer": "2", "shape": "O1-C2-O3-H10 -1°; O1-C2-C4-C5 104°; C2-C4-C5-O6 114°; C4-C5-C7-C8 -1°", "energy_above_the_lowest_kj_per_mol": 0.2}
{"conformer": "3", "shape": "O1-C2-O3-H10 180°; O1-C2-C4-C5 -180°; C2-C4-C5-O6 0°; C4-C5-C7-C8 0°; hydrogen bond O3-H···O6 1.72 Å", "energy_above_the_lowest_kj_per_mol": 1.7}
{"conformer": "4", "shape": "O1-C2-O3-H10 0°; O1-C2-C4-C5 -8°; C2-C4-C5-O6 -117°; C4-C5-C7-C8 175°", "energy_above_the_lowest_kj_per_mol": 2.2}
{"conformer": "5", "shape": "O1-C2-O3-H10 -1°; O1-C2-C4-C5 14°; C2-C4-C5-O6 103°; C4-C5-C7-C8 4°", "energy_above_the_lowest_kj_per_mol": 4.6}

O=C(O)CC(=O)/C=C\F

{"conformer": "1", "shape": "O1-C2-O3-H10 -1°; O1-C2-C4-C5 -8°; C2-C4-C5-O6 113°; C4-C5-C7-C8 -2°", "energy_above_the_lowest_kj_per_mol": 0.0}
{"conformer": "2", "shape": "O1-C2-O3-H10 -180°; O1-C2-C4-C5 179°; C2-C4-C5-O6 0°; C4-C5-C7-C8 0°; hydrogen bond O3-H···O6 1.72 Å", "energy_above_the_lowest_kj_per_mol": 1.4}
{"conformer": "3", "shape": "O1-C2-O3-H10 -4°; O1-C2-C4-C5 96°; C2-C4-C5-O6 0°; C4-C5-C7-C8 0°", "energy_above_the_lowest_kj_per_mol": 2.3}
{"conformer": "4", "shape": "O1-C2-O3-H10 0°; O1-C2-C4-C5 169°; C2-C4-C5-O6 112°; C4-C5-C7-C8 3°", "energy_above_the_lowest_kj_per_mol": 4.1}
{"conformer": "5", "shape": "O1-C2-O3-H10 0°; O1-C2-C4-C5 15°; C2-C4-C5-O6 116°; C4-C5-C7-C8 -166°", "energy_above_the_lowest_kj_per_mol": 11.4}

O=C(O)CC(=O)/C=C/c1ccccc1

{"conformer": "1", "shape": "O1-C2-O3-H15 178°; O1-C2-C4-C5 -176°; C2-C4-C5-O6 -4°; C4-C5-C7-C8 -180°; C7-C8-C9-C10 178°; hydrogen bond O3-H···O6 1.71 Å", "energy_above_the_lowest_kj_per_mol": 0.0}
{"conformer": "2", "shape": "O1-C2-O3-H15 -175°; O1-C2-C4-C5 164°; C2-C4-C5-O6 17°; C4-C5-C7-C8 -179°; C7-C8-C9-C10 0°; hydrogen bond O3-H···O6 1.72 Å", "energy_above_the_lowest_kj_per_mol": 0.0}
{"conformer": "3", "shape": "O1-C2-O3-H15 -180°; O1-C2-C4-C5 178°; C2-C4-C5-O6 2°; C4-C5-C7-C8 0°; C7-C8-C9-C10 179°; hydrogen bond O3-H···O6 1.70 Å", "energy_above_the_lowest_kj_per_mol": 0.0}
{"conformer": "4", "shape": "O1-C2-O3-H15 -1°; O1-C2-C4-C5 116°; C2-C4-C5-O6 114°; C4-C5-C7-C8 -2°; C7-C8-C9-C10 -175°", "energy_above_the_lowest_kj_per_mol": 2.3}

O=C(O)CC(=O)/C=C\c1ccccc1

{"conformer": "1", "shape": "O1-C2-O3-H15 -175°; O1-C2-C4-C5 146°; C2-C4-C5-O6 45°; C4-C5-C7-C8 45°; C7-C8-C9-C10 36°; hydrogen bond O3-H···O6 1.79 Å", "energy_above_the_lowest_kj_per_mol": 0.0}
{"conformer": "2", "shape": "O1-C2-O3-H15 -174°; O1-C2-C4-C5 147°; C2-C4-C5-O6 40°; C4-C5-C7-C8 -31°; C7-C8-C9-C10 135°; hydrogen bond O3-H···O6 1.77 Å", "energy_above_the_lowest_kj_per_mol": 5.5}
{"conformer": "3", "shape": "O1-C2-O3-H15 -2°; O1-C2-C4-C5 75°; C2-C4-C5-O6 30°; C4-C5-C7-C8 52°; C7-C8-C9-C10 33°", "energy_above_the_lowest_kj_per_mol": 6.0}
{"conformer": "4", "shape": "O1-C2-O3-H15 0°; O1-C2-C4-C5 -9°; C2-C4-C5-O6 121°; C4-C5-C7-C8 -17°; C7-C8-C9-C10 115°", "energy_above_the_lowest_kj_per_mol": 8.7}
{"conformer": "5", "shape": "O1-C2-O3-H15 0°; O1-C2-C4-C5 -7°; C2-C4-C5-O6 119°; C4-C5-C7-C8 -20°; C7-C8-C9-C10 113°", "energy_above_the_lowest_kj_per_mol": 8.8}

O=C(O)C/C=C/C(=O)CC(F)F

{"conformer": "1", "shape": "O1-C2-O3-H13 0°; O1-C2-C4-C5 9°; C2-C4-C5-C6 132°; C5-C6-C7-O8 178°; C6-C7-C9-C10 -170°", "energy_above_the_lowest_kj_per_mol": 0.0}
{"conformer": "2", "shape": "O1-C2-O3-H13 0°; O1-C2-C4-C5 7°; C2-C4-C5-C6 131°; C5-C6-C7-O8 -171°; C6-C7-C9-C10 -104°", "energy_above_the_lowest_kj_per_mol": 1.1}
{"conformer": "3", "shape": "O1-C2-O3-H13 0°; O1-C2-C4-C5 134°; C2-C4-C5-C6 -120°; C5-C6-C7-O8 177°; C6-C7-C9-C10 -166°", "energy_above_the_lowest_kj_per_mol": 3.5}
{"conformer": "4", "shape": "O1-C2-O3-H13 0°; O1-C2-C4-C5 -8°; C2-C4-C5-C6 -129°; C5-C6-C7-O8 5°; C6-C7-C9-C10 -166°", "energy_above_the_lowest_kj_per_mol": 4.1}